## Geometry (computed, gas phase, Å, at the energy minimum)

20
C7H9F3O
H -1.571 0.843 -0.255
F -0.696 0.983 -2.700
C -0.594 -1.317 0.979
H -1.668 -1.412 1.134
H -1.061 -1.318 -1.175
C -0.020 -0.181 1.853
F 1.233 1.358 -1.820
C 0.250 1.001 0.900
C -0.506 0.636 -0.378
H -0.070 1.959 1.302
F -0.396 2.717 -1.455
C -0.343 -0.896 -0.471
C -0.086 1.423 -1.589
H -0.726 0.099 2.632
C 1.040 -1.293 -0.942
H 0.900 -0.494 2.339
O 1.909 -1.686 -0.202
H -0.134 -2.277 1.197
H 1.315 1.071 0.678
H 1.224 -1.213 -2.026
SMILES: O=C[C@H]1CCC[C@H]1C(F)(F)F

21
C7H12O2
O -0.572 -0.679 -2.589
C -0.488 -0.494 0.252
C -0.237 1.817 0.805
H 0.945 0.618 -2.765
H 0.597 -2.065 1.232
C -0.300 -1.951 0.619
C -0.534 0.463 1.443
H -1.154 -2.294 1.212
H -1.113 2.153 0.246
O -0.119 -2.776 -0.519
H -1.428 -0.403 -0.301
H -0.626 -2.398 -1.244
C 0.636 0.061 -0.642
H 0.982 2.216 -0.981
C 0.308 -0.002 -2.109
H 0.015 2.594 1.525
H 1.862 1.543 0.378
H -1.485 0.431 1.973
H 1.539 -0.550 -0.536
H 0.257 0.208 2.155
C 0.914 1.506 -0.156
SMILES: O=C[C@H]1CCC[C@@H]1CO

30
C13H16O
C 1.995 -1.131 -0.717
C -1.225 1.080 2.079
C 2.295 0.793 -2.695
C 0.989 0.554 0.868
H 2.416 1.548 -3.458
H -0.701 0.586 2.895
H 2.811 -2.507 -2.147
O -0.554 -1.953 1.772
C 2.666 -0.524 -2.952
H -3.081 0.839 -0.168
H 1.492 2.167 -1.259
H -1.452 -2.570 0.088
C -0.519 0.777 0.745
C -2.771 0.027 0.490
C -1.072 -1.731 0.702
H -3.424 1.252 2.175
H -1.194 -0.437 -0.958
H -0.672 1.629 0.074
H -2.793 -0.321 2.625
H -1.223 2.150 2.285
H 1.178 -0.227 1.602
C -1.327 -0.368 0.123
C -2.658 0.516 1.941
H 1.441 1.475 1.245
C 1.774 1.140 -1.454
H 1.887 -1.881 0.056
C 1.614 0.183 -0.450
H 3.075 -0.795 -3.915
C 2.518 -1.484 -1.958
H -3.486 -0.787 0.367
SMILES: O=C[C@H]1CCC[C@H]1Cc1ccccc1

30
C13H16O
C -0.316 1.451 -0.108
H -0.552 3.470 2.604
C 1.469 -1.260 -1.505
C -0.408 -3.286 -1.246
C 0.235 -3.094 -2.466
H 0.523 1.378 -0.807
C -0.113 -2.464 -0.166
C -0.759 2.609 1.971
C 0.825 -1.436 -0.282
H -0.619 -2.618 0.779
C 0.104 1.395 2.299
H -1.476 -0.003 -1.304
H -1.138 -4.076 -1.137
H 1.990 0.063 0.702
H 1.217 -1.082 1.790
O -2.549 1.666 -0.994
H 0.508 3.382 0.409
H 0.005 -3.731 -3.307
H -0.163 0.901 3.233
C 1.072 -0.505 0.873
C -0.443 2.856 0.497
H -1.815 2.355 2.085
H -1.206 3.439 -0.013
H -0.994 -0.110 1.242
C -0.081 0.475 1.087
H 1.687 -1.929 -3.533
C -1.542 1.012 -0.869
H 1.153 1.698 2.368
C 1.177 -2.081 -2.591
H 2.207 -0.475 -1.609
SMILES: O=C[C@H]1CCC[C@@H]1Cc1ccccc1

17
C6H9ClO
H -1.542 -0.125 -1.793
Cl 2.552 0.126 -0.642
C 1.043 0.710 0.145
H -1.130 -0.782 2.441
H 0.110 -2.112 -0.534
C 0.027 1.113 -0.909
C -0.521 -0.220 -1.430
H 1.334 1.515 0.810
H -0.754 1.682 -0.401
H -1.397 -1.509 0.124
C -0.573 0.026 1.932
H 0.091 -0.573 -2.257
H 0.457 1.739 -1.687
C -0.415 -1.206 -0.243
O -0.753 1.180 2.235
C 0.374 -0.455 0.859
H 1.097 -1.110 1.348
SMILES: O=C[C@H]1CCC[C@@H]1Cl

27
C12H14O
H -0.618 -2.450 0.784
C -0.195 -1.912 -0.064
H 1.062 -1.434 -2.496
C 1.378 -0.182 -0.745
H -3.314 3.374 1.069
C 0.333 -0.529 0.340
H 0.030 1.094 2.475
C -0.711 1.298 1.713
C -0.705 0.542 0.542
C 1.614 -1.482 -1.557
H -3.319 2.049 -1.023
H 1.019 0.610 -1.407
C -1.644 2.313 1.905
C 2.681 0.315 -0.171
H 3.443 0.581 -0.927
H 0.882 -0.639 1.277
C 1.031 -2.584 -0.672
H -1.631 2.889 2.820
H 2.664 -1.639 -1.807
H 0.802 -3.493 -1.226
C -2.587 2.587 0.923
O 2.937 0.415 1.004
H -0.976 -1.818 -0.821
H 1.739 -2.842 0.119
H -1.668 0.262 -1.362
C -2.590 1.842 -0.253
C -1.655 0.831 -0.440
SMILES: O=C[C@H]1CCC[C@@H]1c1ccccc1